Distorted molecules, calculated positions (Å), relaxed positions (Å), forces (kcal/mol/Å, ±0.2) and work on the way back, half of force times distance (kcal/mol). Atoms in the order of the SMILES, hydrogens last

OCCc1cccc(/C=C\OC(F)(F)F)c1

atom x y z x0 y0 z0 Fx Fy Fz work
O1 1.316 1.465 3.344 1.298 1.488 3.289 -37.1 -37.4 -86.0 2.3
C2 -0.063 1.434 2.706 -0.022 1.558 2.781 86.4 315.9 101.9 25.2
C3 -0.166 2.216 1.406 -0.076 2.189 1.393 66.6 36.5 29.4 2.3
C4 0.657 1.556 0.380 0.684 1.366 0.390 -20.2 -128.3 -50.9 11.7
C5 1.980 1.714 0.105 2.015 1.656 0.089 28.5 -77.5 -72.7 3.3
C6 2.740 0.751 -0.844 2.728 0.846 -0.789 -49.0 61.9 40.9 4.4
C7 2.056 -0.338 -1.451 2.118 -0.254 -1.370 164.0 83.4 4.9 8.8
C8 0.842 -0.598 -1.139 0.781 -0.566 -1.088 -184.4 -7.5 103.2 8.1
C9 0.205 -1.828 -1.571 0.208 -1.736 -1.754 -12.2 -35.2 -98.4 7.4
C10 -1.176 -2.223 -1.699 -1.020 -2.249 -1.697 205.8 23.3 -4.0 15.7
O11 -1.990 -1.598 -0.920 -2.013 -1.695 -0.903 -145.6 -38.8 27.1 3.8
C12 -3.342 -2.223 -0.970 -3.249 -2.206 -1.076 66.8 -46.2 -94.8 7.7
F13 -4.050 -1.457 -0.312 -4.062 -1.582 -0.248 -49.7 18.5 52.1 0.8
F14 -3.403 -3.616 -0.631 -3.294 -3.513 -0.816 9.7 88.8 -4.5 5.5
F15 -3.800 -2.206 -2.310 -3.692 -2.040 -2.321 23.9 -3.7 55.6 0.7
C16 0.162 0.238 -0.195 0.079 0.257 -0.200 -75.0 67.0 21.9 3.7
H17 1.696 0.966 2.559 1.815 0.948 2.687 15.6 17.9 40.8 3.4
H18 -0.703 2.109 3.619 -0.582 2.164 3.490 35.2 -38.3 -62.7 5.1
H19 -0.447 0.631 2.809 -0.477 0.563 2.750 -102.8 -244.8 8.5 9.6
H20 0.417 3.229 1.583 0.343 3.193 1.450 -43.4 -36.0 -2.1 2.4
H21 -1.207 2.288 1.196 -1.121 2.276 1.090 -14.9 11.3 -13.6 0.0
H22 2.499 2.511 0.480 2.487 2.518 0.540 34.1 44.2 19.8 0.5
H23 3.749 1.169 -1.012 3.759 1.075 -1.019 -12.6 -25.7 -7.4 1.2
H24 2.561 -0.982 -2.098 2.675 -0.882 -2.054 22.2 -17.6 -23.0 -0.1
H25 1.022 -2.267 -2.367 0.880 -2.284 -2.402 -61.1 2.8 43.2 3.6
H26 -1.274 -3.088 -2.278 -1.309 -3.130 -2.248 -32.5 -25.2 -11.2 0.9
H27 -1.053 0.149 0.050 -0.951 0.039 0.035 81.6 -9.2 -18.1 4.8

Sum of the work: 142.8 kcal/mol. Energy above the relaxed shape: 146.1 kcal/mol

C=C[C@H](CC(=O)O)OC/C=C/C#N

atom x y z x0 y0 z0 Fx Fy Fz work
C1 -1.513 2.886 0.224 -1.511 2.880 0.239 8.2 0.3 28.3 0.2
C2 -0.912 1.962 -0.497 -0.904 1.961 -0.510 20.5 -17.7 -21.1 0.2
C3 0.245 1.094 -0.021 0.235 1.120 -0.023 -18.0 43.7 18.4 0.6
C4 1.479 1.255 -0.839 1.464 1.249 -0.896 -3.3 -1.0 -68.5 2.0
C5 2.651 0.526 -0.275 2.632 0.529 -0.277 -7.1 -2.1 -17.5 0.1
O6 2.778 0.372 0.898 2.815 0.393 0.904 16.7 -8.0 22.9 0.3
O7 3.512 0.043 -1.215 3.489 0.068 -1.207 -21.6 16.2 5.5 0.5
O8 -0.109 -0.227 -0.056 -0.113 -0.262 -0.061 -0.8 -51.9 -13.0 0.9
C9 -0.902 -0.668 1.004 -0.914 -0.647 1.030 -6.3 20.0 19.7 0.5
C10 -1.336 -2.073 0.875 -1.342 -2.064 0.874 -6.5 -9.0 3.7 0.0
C11 -0.981 -2.840 -0.161 -1.016 -2.826 -0.172 -22.0 -7.3 20.8 0.2
C12 -1.442 -4.177 -0.252 -1.463 -4.180 -0.274 -29.9 -96.5 -7.5 0.5
N13 -1.818 -5.311 -0.343 -1.822 -5.279 -0.371 27.8 84.8 6.8 1.2
H14 -2.316 3.468 -0.145 -2.332 3.469 -0.141 -14.6 9.9 -8.7 0.1
H15 -1.219 3.065 1.261 -1.190 3.070 1.256 -0.3 -0.4 -7.4 0.0
H16 -1.210 1.757 -1.522 -1.237 1.771 -1.525 -2.9 2.4 1.5 0.1
H17 0.461 1.411 0.996 0.496 1.400 1.003 4.6 -1.2 9.4 0.1
H18 1.279 0.857 -1.898 1.270 0.851 -1.890 6.3 13.4 32.5 0.1
H19 1.717 2.321 -0.964 1.740 2.300 -1.003 1.5 -6.6 3.1 0.0
H20 4.217 -0.356 -0.717 4.216 -0.346 -0.725 14.7 -9.2 7.3 -0.1
H21 -1.777 -0.012 1.094 -1.802 -0.009 1.106 -3.1 -2.7 0.7 0.0
H22 -0.359 -0.560 1.955 -0.351 -0.537 1.966 1.7 0.2 -1.6 0.0
H23 -1.983 -2.484 1.681 -1.955 -2.468 1.669 14.9 9.4 -15.2 0.4
H24 -0.437 -2.476 -0.977 -0.403 -2.441 -0.973 19.5 13.2 -19.8 0.5

Sum of the work: 8.5 kcal/mol. Energy above the relaxed shape: 8.8 kcal/mol

N[C@H](C(=O)NCc1ccc(F)cc1)C1CC1

atom x y z x0 y0 z0 Fx Fy Fz work
N1 0.885 3.055 -0.410 0.962 2.971 -0.405 165.6 -156.4 -80.2 12.7
C2 1.253 2.023 0.686 1.258 1.971 0.620 -73.5 -40.1 -119.2 4.8
C3 1.453 0.640 -0.065 1.571 0.614 -0.001 149.3 -44.5 229.4 16.7
O4 2.161 -0.244 0.643 2.200 -0.233 0.615 -52.6 63.8 -46.9 0.0
N5 0.992 0.329 -1.155 1.060 0.427 -1.237 -67.6 68.4 -151.0 7.2
C6 1.097 -0.892 -1.870 1.084 -0.872 -1.883 -94.7 18.5 -77.4 1.3
C7 -0.206 -1.696 -1.501 -0.119 -1.713 -1.536 27.9 5.6 -95.2 2.8
C8 -0.169 -2.284 -0.307 -0.217 -2.306 -0.274 -96.8 -61.8 20.0 3.3
C9 -1.232 -3.113 0.058 -1.336 -3.050 0.074 -84.6 20.8 -60.6 4.6
C10 -2.419 -3.132 -0.920 -2.352 -3.194 -0.855 28.6 -101.0 162.0 9.4
F11 -3.492 -3.956 -0.545 -3.436 -3.915 -0.524 26.9 30.2 -6.1 1.3
C12 -2.375 -2.653 -2.119 -2.289 -2.626 -2.113 23.5 23.8 -23.9 1.3
C13 -1.252 -2.002 -2.417 -1.160 -1.882 -2.444 113.5 91.0 -12.8 10.9
C14 0.012 1.815 1.484 0.054 1.816 1.513 11.7 -0.5 31.3 0.7
C15 0.221 1.129 2.815 0.226 1.236 2.880 -16.2 73.1 -20.6 3.2
C16 0.070 2.680 2.792 -0.070 2.701 2.724 -265.7 -115.0 -41.8 18.8
H17 0.522 3.751 0.032 0.540 3.781 0.030 -54.3 138.7 69.6 1.5
H18 1.923 3.251 -0.880 1.810 3.280 -0.861 -87.7 5.3 35.8 5.4
H19 2.136 2.191 1.203 2.122 2.218 1.244 31.9 10.6 26.4 0.5
H20 0.652 1.199 -1.632 0.501 1.181 -1.604 -3.5 -30.1 3.5 0.6
H21 1.909 -1.419 -1.586 1.997 -1.369 -1.561 61.1 -35.8 25.3 2.1
H22 1.199 -0.662 -3.042 1.135 -0.719 -2.960 -10.4 -11.1 60.2 3.1
H23 0.464 -2.082 0.426 0.592 -2.173 0.433 78.1 20.3 61.0 4.3
H24 -1.404 -3.526 1.044 -1.426 -3.519 1.042 5.1 -2.5 -4.9 -0.1
H25 -3.045 -2.552 -2.850 -3.103 -2.766 -2.807 -75.5 -14.4 -49.8 2.7
H26 -1.102 -1.449 -3.352 -1.092 -1.431 -3.426 -12.0 -13.6 0.8 -0.2
H27 -0.917 1.483 0.894 -0.860 1.576 0.985 32.3 27.9 25.3 3.4
H28 1.193 0.947 3.099 1.226 0.947 3.165 41.9 -30.3 7.4 0.9
H29 -0.578 0.552 3.173 -0.558 0.597 3.255 -15.1 -14.0 14.0 0.1
H30 -1.188 3.068 3.049 -1.053 3.056 2.996 98.9 -20.7 -9.1 7.0
H31 0.779 3.280 2.997 0.735 3.396 2.915 113.9 93.8 27.7 1.8

Sum of the work: 132.1 kcal/mol. Energy above the relaxed shape: 136.0 kcal/mol

C=CC[C@H]1O[C@@H]1Cc1ccccc1

atom x y z x0 y0 z0 Fx Fy Fz work
C1 3.041 -2.389 0.257 3.041 -2.389 0.257 0.1 -0.9 0.0 0.0
C2 2.155 -1.554 0.797 2.155 -1.554 0.797 -0.9 0.2 0.6 0.0
C3 1.118 -1.956 1.802 1.118 -1.956 1.802 0.4 -0.4 -0.4 0.0
C4 -0.264 -1.742 1.249 -0.264 -1.742 1.249 0.6 -0.5 0.5 0.0
O5 -1.334 -1.638 2.197 -1.334 -1.638 2.197 0.2 0.0 -0.4 0.0
C6 -0.977 -0.482 1.433 -0.977 -0.482 1.433 -0.6 0.8 -0.1 0.0
C7 -1.991 0.014 0.438 -1.991 0.014 0.438 -1.9 1.9 2.2 0.0
C8 -1.360 0.991 -0.518 -1.360 0.991 -0.518 -11.9 -11.3 15.9 0.0
C9 -1.584 2.360 -0.394 -1.584 2.360 -0.394 -1.3 1.5 1.6 0.0
C10 -0.966 3.265 -1.253 -0.966 3.265 -1.253 -7.1 21.3 6.4 0.0
C11 -0.112 2.807 -2.249 -0.112 2.807 -2.249 -37.8 102.6 35.0 0.0
C12 -0.013 1.513 -2.226 0.119 1.440 -2.381 167.1 -92.1 -195.5 29.5
C13 -0.499 0.541 -1.521 -0.499 0.541 -1.521 -63.7 -47.3 83.7 0.0
H14 3.760 -2.051 -0.473 3.760 -2.051 -0.473 0.2 0.0 -0.1 0.0
H15 3.069 -3.434 0.540 3.069 -3.434 0.540 0.0 0.6 -0.2 0.0
H16 2.148 -0.513 0.490 2.148 -0.513 0.490 0.2 0.1 -0.1 0.0
H17 1.212 -1.359 2.712 1.212 -1.359 2.712 -0.1 0.0 0.1 0.0
H18 1.249 -3.005 2.078 1.249 -3.005 2.078 -0.1 0.5 -0.1 0.0
H19 -0.516 -2.336 0.374 -0.516 -2.336 0.374 0.0 0.0 0.0 0.0
H20 -0.481 0.291 2.015 -0.481 0.291 2.015 0.0 -0.2 -0.1 0.0
H21 -2.402 -0.844 -0.095 -2.402 -0.844 -0.095 0.0 -0.2 -0.3 0.0
H22 -2.814 0.492 0.972 -2.814 0.492 0.972 -0.1 -0.5 0.4 0.0
H23 -2.251 2.721 0.379 -2.251 2.721 0.379 0.7 -0.4 -0.7 0.0
H24 -1.152 4.324 -1.144 -1.152 4.324 -1.144 -2.1 1.1 2.3 0.0
H25 0.366 3.506 -2.920 0.366 3.506 -2.920 2.1 -9.1 -1.4 0.0
H26 0.780 1.076 -3.156 0.780 1.076 -3.156 -48.7 27.0 57.2 0.0
H27 -0.313 -0.520 -1.629 -0.313 -0.520 -1.629 4.6 5.5 -6.2 0.0

Sum of the work: 29.5 kcal/mol. Energy above the relaxed shape: 32.4 kcal/mol